Calculated bond dissociation enthalpies (gas phase, 298.15 K, ±2 kJ/mol)

CCC1CCC=CC1C

bond: radicals formed; bond dissociation enthalpy (kJ/mol)
C-H: CCC1CC[C]=CC1C + [H]; 457.1
C-H: CCC1CCC=[C]C1C + [H]; 456.8
C-H: [CH2]C1C=CCCC1CC + [H]; 425.2
C-H: [CH2]CC1CCC=CC1C + [H]; 421.1
C-H: CCC1[CH]CC=CC1C + [H]; 413.1
C-H: C[CH]C1CCC=CC1C + [H]; 408.6
C-H: CC[C]1CCC=CC1C + [H]; 405.9
C-C: [CH3] + [CH2]C1CCC=CC1C; 370.0
C-C: [CH2]C + CC1[CH]CCC=C1; 363.9
C-H: CCC1C[CH]C=CC1C + [H]; 351.2
C-H: CCC1CCC=C[C]1C + [H]; 342.5
C-C: CCC1[CH]C=CCC1 + [CH3]; 305.7

CCC1CCC=CC1C=O

C-H: CCC1CCC=[C]C1C=O + [H]; 459.0
C-H: CCC1CC[C]=CC1C=O + [H]; 457.3
C-H: [CH2]CC1CCC=CC1C=O + [H]; 423.0
C-H: C[CH]C1CCC=CC1C=O + [H]; 411.9
C-H: CCC1[CH]CC=CC1C=O + [H]; 411.8
C-H: CC[C]1CCC=CC1C=O + [H]; 403.6
C-C: [CH3] + [CH2]C1CCC=CC1C=O; 376.0
C-H: CCC1CCC=CC1[C]=O + [H]; 370.2
C-C: [CH2]C + O=CC1[CH]CCC=C1; 365.0
C-H: CCC1C[CH]C=CC1C=O + [H]; 352.7
C-H: CCC1CCC=C[C]1C=O + [H]; 322.7
C-C: CCC1[CH]C=CCC1 + [CH]=O; 281.2

CN(C)C1C=CCCC1

C-H: CN(C)C1[C]=CCCC1 + [H]; 457.2
C-H: CN(C)C1C=[C]CCC1 + [H]; 455.7
C-H: CN(C)C1[CH]CCC=C1 + [H]; 414.4
C-H: CN(C)C1C=CC[CH]C1 + [H]; 412.2
C-H: [CH2]N(C)C1C=CCCC1 + [H]; 381.7
C-H: CN(C)C1C=C[CH]CC1 + [H]; 351.3
C-H: CN(C)[C]1C=CCCC1 + [H]; 324.7
C-N: [CH3] + C[N]C1C=CCCC1; 324.3
C-N: C[N]C + [CH]1C=CCCC1; 262.4